Isomers of C10H14O3S (calculated, gas phase, 298.15 K, from a machine-learned potential, ±1 kJ/mol)

{"isomer": "C=C/C=C(/C(=O)C1CCC1)S(C)(=O)=O", "delta_h_relative_to_the_lowest_isomer_listed_kj_per_mol": 6.7}
{"isomer": "C=C/C=C(\\C(=O)C1CCC1)S(C)(=O)=O", "delta_h_relative_to_the_lowest_isomer_listed_kj_per_mol": 0.0}